Bond strengths, calculated (isolated molecules, 298.15 K, some bonds left out, machine-learned potential, ±3 kJ/mol)

CS(=O)CS(=O)(=O)O:

bond,radicals formed,bond dissociation enthalpy (kJ/mol)
C-S,[CH3] (methyl radical) + O=[S]CS(=O)(=O)O,248.4
C-S,C[S]=O + [CH2]S(=O)(=O)O,250.1
C-S,[CH2]S(C)=O + O=[S](=O)O,339.9
O-S,CS(=O)C[S](=O)=O + [OH] (hydroxyl radical),407.5
C-H,CS(=O)[CH]S(=O)(=O)O + [H] (hydrogen atom),427.2
C-H,[CH2]S(=O)CS(=O)(=O)O + [H] (hydrogen atom),431.5
O-H,CS(=O)CS([O])(=O)=O + [H] (hydrogen atom),490.0

CC(=O)NC1CCC(=O)C(NC(C)=O)C1:

bond,radicals formed,bond dissociation enthalpy (kJ/mol)
C-H,CC(=O)N[C]1CC(NC(C)=O)CCC1=O + [H] (hydrogen atom),339.1
C-C,[CH3] (methyl radical) + CC(=O)NC1CC(N[C]=O)CCC1=O,371.5
C-C,CC(=O)NC1CCC(=O)C(N[C]=O)C1 + [CH3] (methyl radical),373.5
C-N,CC(=O)NC1C[CH]C(=O)CC1 + CC([NH])=O,379.1
C-H,CC(=O)NC1C[CH]C(=O)C(NC(C)=O)C1 + [H] (hydrogen atom),385.7
C-H,CC(=O)N[C]1CCC(=O)C(NC(C)=O)C1 + [H] (hydrogen atom),393.5
C-N,CC([NH])=O + CC(=O)NC1C[CH]CCC1=O,402.2
C-N,C[C]=O (acetyl radical) + CC(=O)NC1CC([NH])CCC1=O,404.8
C-H,[CH2]C(=O)NC1CC(NC(C)=O)CCC1=O + [H] (hydrogen atom),411.5
C-H,[CH2]C(=O)NC1CCC(=O)C(NC(C)=O)C1 + [H] (hydrogen atom),412.0
C-N,CC(=O)NC1CCC(=O)C([NH])C1 + C[C]=O (acetyl radical),412.1
C-H,CC(=O)NC1[CH]CC(=O)C(NC(C)=O)C1 + [H] (hydrogen atom),418.5
C-H,CC(=O)NC1[CH]C(NC(C)=O)C(=O)CC1 + [H] (hydrogen atom),422.0
N-H,CC(=O)[N]C1CCC(=O)C(NC(C)=O)C1 + [H] (hydrogen atom),440.5
N-H,CC(=O)[N]C1CC(NC(C)=O)CCC1=O + [H] (hydrogen atom),457.7

CC(C)(C)CNc1cccc([N+](=O)[O-])c1:

bond,radicals formed,bond dissociation enthalpy (kJ/mol)
C-N,CC(C)(C)CNc1c[c]ccc1 + O=[N+][O-],311.4
C-N,[CH2]C(C)(C)C + [NH]c1cccc([N+](=O)[O-])c1,319.0
C-C,C[C](C)C (tert-butyl radical) + [CH2]Nc1cccc([N+](=O)[O-])c1,329.4
C-C,[CH3] (methyl radical) + C[C](C)CNc1cccc([N+](=O)[O-])c1,366.2
N-H,CC(C)(C)C[N]c1cccc([N+](=O)[O-])c1 + [H] (hydrogen atom),371.7
C-H,CC(C)(C)[CH]Nc1cccc([N+](=O)[O-])c1 + [H] (hydrogen atom),384.0
C-H,[CH2]C(C)(C)CNc1cccc([N+](=O)[O-])c1 + [H] (hydrogen atom),423.7
C-N,CC(C)(C)C[NH] + O=[N+]([O-])c1c[c]ccc1,424.3
C-H,CC(C)(C)CNc1[c]ccc([N+](=O)[O-])c1 + [H] (hydrogen atom),472.5
C-H,CC(C)(C)CNc1c[c]cc([N+](=O)[O-])c1 + [H] (hydrogen atom),473.0
C-H,CC(C)(C)CNc1[c]c([N+](=O)[O-])ccc1 + [H] (hydrogen atom),479.7
C-H,CC(C)(C)CNc1cc[c]c([N+](=O)[O-])c1 + [H] (hydrogen atom),487.3

COC(=O)c1cccc(C(C)C)c1C(C)C:

bond,radicals formed,bond dissociation enthalpy (kJ/mol)
C-C,C[CH]c1c(C(=O)OC)cccc1C(C)C + [CH3] (methyl radical),318.5
C-C,C[CH]c1cccc(C(=O)OC)c1C(C)C + [CH3] (methyl radical),319.5
C-O,[CH3] (methyl radical) + CC(C)c1cccc(C([O])=O)c1C(C)C,358.1
C-H,COC(=O)c1cccc(C(C)C)c1[C](C)C + [H] (hydrogen atom),372.1
C-C,COC(=O)c1[c]c(C(C)C)ccc1 + C[CH]C (isopropyl radical),385.9
C-H,COC(=O)c1cccc([C](C)C)c1C(C)C + [H] (hydrogen atom),386.5
C-C,COC(=O)c1ccc[c]c1C(C)C + C[CH]C (isopropyl radical),393.9
C-O,C[O] (methoxy radical) + CC(C)c1cccc([C]=O)c1C(C)C,402.7
C-H,[CH2]C(C)c1c(C(=O)OC)cccc1C(C)C + [H] (hydrogen atom),414.4
C-H,[CH2]OC(=O)c1cccc(C(C)C)c1C(C)C + [H] (hydrogen atom),415.3
C-C,CO[C]=O + CC(C)c1[c]cccc1C(C)C,418.7
C-H,[CH2]C(C)c1cccc(C(=O)OC)c1C(C)C + [H] (hydrogen atom),422.9
C-H,COC(=O)c1cc[c]c(C(C)C)c1C(C)C + [H] (hydrogen atom),464.0
C-H,COC(=O)c1c[c]cc(C(C)C)c1C(C)C + [H] (hydrogen atom),472.2
C-H,COC(=O)c1[c]ccc(C(C)C)c1C(C)C + [H] (hydrogen atom),473.5

CN(C)CC(O)(C#N)c1ccc(Cl)cc1:

bond,radicals formed,bond dissociation enthalpy (kJ/mol)
C-C,[CH2]N(C)C + N#C[C](O)c1ccc(Cl)cc1,262.6
C-O,CN(C)C[C](C#N)c1ccc(Cl)cc1 + [OH] (hydroxyl radical),323.6
C-N,[CH3] (methyl radical) + C[N]CC(O)(C#N)c1ccc(Cl)cc1,328.8
C-N,C[N]C + [CH2]C(O)(C#N)c1ccc(Cl)cc1,353.1
C-C,CN(C)C[C](O)C#N + Clc1cc[c]cc1,372.4
C-H,[CH2]N(C)CC(O)(C#N)c1ccc(Cl)cc1 + [H] (hydrogen atom),391.9
C-H,CN(C)[CH]C(O)(C#N)c1ccc(Cl)cc1 + [H] (hydrogen atom),398.3
C-Cl,CN(C)CC(O)(C#N)c1cc[c]cc1 + [Cl] (chlorine atom),406.1
C-C,CN(C)C[C](O)c1ccc(Cl)cc1 + [C]#N,412.5
C-H,CN(C)CC(O)(C#N)c1[c]cc(Cl)cc1 + [H] (hydrogen atom),474.2
C-H,CN(C)CC(O)(C#N)c1c[c]c(Cl)cc1 + [H] (hydrogen atom),479.2

C=CC(=O)C=O:

bond,radicals formed,bond dissociation enthalpy (kJ/mol)
C-C,C=C[C]=O + [CH]=O (formyl radical),301.3
C-H,C=CC(=O)[C]=O + [H] (hydrogen atom),367.4
C-C,[CH]=C (vinyl radical) + O=[C]C=O,396.1
C-H,C=[C]C(=O)C=O + [H] (hydrogen atom),448.8
C-H,[CH]=CC(=O)C=O + [H] (hydrogen atom),464.9

O=C(C=CCc1ccccc1)CC1CC1:

bond,radicals formed,bond dissociation enthalpy (kJ/mol)
C-H,O=C(C=C[CH]c1ccccc1)CC1CC1 + [H] (hydrogen atom),332.1
C-C,O=[C]C=CCc1ccccc1 + [CH2]C1CC1,334.8
C-C,[CH2]C=CC(=O)CC1CC1 + [c]1ccccc1 (phenyl radical),358.4
C-H,O=C([CH]C1CC1)C=CCc1ccccc1 + [H] (hydrogen atom),366.9
C-C,[CH]=CC(=O)CC1CC1 + [CH2]c1ccccc1 (benzyl radical),373.6
C-C,[CH2]C(=O)C=CCc1ccccc1 + [CH]1CC1,384.9
C-C,O=[C]CC1CC1 + [CH]=CCc1ccccc1,405.6
C-H,O=C(C=CCc1ccccc1)C[C]1CC1 + [H] (hydrogen atom),445.1
C-H,O=C(C=[C]Cc1ccccc1)CC1CC1 + [H] (hydrogen atom),449.5
C-H,O=C(C=CCc1ccccc1)CC1[CH]C1 + [H] (hydrogen atom),454.1
C-H,O=C([C]=CCc1ccccc1)CC1CC1 + [H] (hydrogen atom),457.4
C-H,O=C(C=CCc1c[c]ccc1)CC1CC1 + [H] (hydrogen atom),471.1
C-H,O=C(C=CCc1[c]cccc1)CC1CC1 + [H] (hydrogen atom),471.8
C-H,O=C(C=CCc1cc[c]cc1)CC1CC1 + [H] (hydrogen atom),472.5

NCC1CC(=O)N([N+](=O)[O-])C1:

bond,radicals formed,bond dissociation enthalpy (kJ/mol)
N-N,NCC1C[N]C(=O)C1 + O=[N+][O-],195.3
C-C,[CH2]N + O=C1C[CH]CN1[N+](=O)[O-],342.9
C-N,[NH2] (amino radical) + [CH2]C1CC(=O)N([N+](=O)[O-])C1,362.0
C-H,N[CH]C1CC(=O)N([N+](=O)[O-])C1 + [H] (hydrogen atom),385.6
C-H,NCC1[CH]C(=O)N([N+](=O)[O-])C1 + [H] (hydrogen atom),396.5
C-H,NCC1[CH]N([N+](=O)[O-])C(=O)C1 + [H] (hydrogen atom),400.3
C-H,NC[C]1CC(=O)N([N+](=O)[O-])C1 + [H] (hydrogen atom),407.9
N-H,[NH]CC1CC(=O)N([N+](=O)[O-])C1 + [H] (hydrogen atom),417.2